Calculated proton affinities of NCC(=O)CCC(=O)Cl (isolated molecules, 298.15 K, ±0.5 kcal/mol)

ion formed	atom	proton affinity (kcal/mol)
[NH3+]CC(=O)CCC(=O)Cl	N	219.8